Bond dissociation enthalpies (computed, isolated molecules, 298.15 K, ±0.5 kcal/mol)

**CS(=O)C(C=O)Cc1ccc([N+](=O)[O-])cc1**

{"bond": "C-S", "radicals_formed": "C[S]=O + O=C[CH]Cc1ccc([N+](=O)[O-])cc1", "bond_dissociation_enthalpy_kcal_per_mol": 42.6}
{"bond": "C-S", "radicals_formed": "methyl radical ([CH3]) + O=CC(Cc1ccc([N+](=O)[O-])cc1)[S]=O", "bond_dissociation_enthalpy_kcal_per_mol": 55.0}
{"bond": "C-C", "radicals_formed": "CS(=O)[CH]C=O + [CH2]c1ccc([N+](=O)[O-])cc1", "bond_dissociation_enthalpy_kcal_per_mol": 69.0}
{"bond": "C-N", "radicals_formed": "CS(=O)C(C=O)Cc1cc[c]cc1 + O=[N+][O-]", "bond_dissociation_enthalpy_kcal_per_mol": 73.6}
{"bond": "C-C", "radicals_formed": "CS(=O)[CH]Cc1ccc([N+](=O)[O-])cc1 + formyl radical ([CH]=O)", "bond_dissociation_enthalpy_kcal_per_mol": 79.0}
{"bond": "C-H", "radicals_formed": "CS(=O)C([CH]c1ccc([N+](=O)[O-])cc1)C=O + hydrogen atom ([H])", "bond_dissociation_enthalpy_kcal_per_mol": 85.8}
{"bond": "C-H", "radicals_formed": "CS(=O)[C](C=O)Cc1ccc([N+](=O)[O-])cc1 + hydrogen atom ([H])", "bond_dissociation_enthalpy_kcal_per_mol": 87.9}
{"bond": "C-H", "radicals_formed": "CS(=O)C([C]=O)Cc1ccc([N+](=O)[O-])cc1 + hydrogen atom ([H])", "bond_dissociation_enthalpy_kcal_per_mol": 90.1}
{"bond": "C-H", "radicals_formed": "[CH2]S(=O)C(C=O)Cc1ccc([N+](=O)[O-])cc1 + hydrogen atom ([H])", "bond_dissociation_enthalpy_kcal_per_mol": 100.8}
{"bond": "C-C", "radicals_formed": "[CH2]C(C=O)S(C)=O + O=[N+]([O-])c1cc[c]cc1", "bond_dissociation_enthalpy_kcal_per_mol": 101.5}
{"bond": "C-H", "radicals_formed": "CS(=O)C(C=O)Cc1[c]cc([N+](=O)[O-])cc1 + hydrogen atom ([H])", "bond_dissociation_enthalpy_kcal_per_mol": 113.5}
{"bond": "C-H", "radicals_formed": "CS(=O)C(C=O)Cc1c[c]c([N+](=O)[O-])cc1 + hydrogen atom ([H])", "bond_dissociation_enthalpy_kcal_per_mol": 115.8}

**CSCC(C=O)CC(C)=O**

{"bond": "C-S", "radicals_formed": "C[S] + [CH2]C(C=O)CC(C)=O", "bond_dissociation_enthalpy_kcal_per_mol": 73.3}
{"bond": "C-C", "radicals_formed": "[CH2]SC + CC(=O)C[CH]C=O", "bond_dissociation_enthalpy_kcal_per_mol": 73.5}
{"bond": "C-S", "radicals_formed": "methyl radical ([CH3]) + CC(=O)CC(C=O)C[S]", "bond_dissociation_enthalpy_kcal_per_mol": 74.2}
{"bond": "C-C", "radicals_formed": "CSC[CH]C=O + [CH2]C(C)=O", "bond_dissociation_enthalpy_kcal_per_mol": 76.0}
{"bond": "C-C", "radicals_formed": "CSC[CH]CC(C)=O + formyl radical ([CH]=O)", "bond_dissociation_enthalpy_kcal_per_mol": 81.4}
{"bond": "C-C", "radicals_formed": "[CH2]C(C=O)CSC + acetyl radical (C[C]=O)", "bond_dissociation_enthalpy_kcal_per_mol": 86.1}
{"bond": "C-C", "radicals_formed": "CSCC(C=O)C[C]=O + methyl radical ([CH3])", "bond_dissociation_enthalpy_kcal_per_mol": 86.7}
{"bond": "C-H", "radicals_formed": "CSC[C](C=O)CC(C)=O + hydrogen atom ([H])", "bond_dissociation_enthalpy_kcal_per_mol": 88.7}
{"bond": "C-H", "radicals_formed": "CSCC([C]=O)CC(C)=O + hydrogen atom ([H])", "bond_dissociation_enthalpy_kcal_per_mol": 89.5}
{"bond": "C-H", "radicals_formed": "CSCC([CH]C(C)=O)C=O + hydrogen atom ([H])", "bond_dissociation_enthalpy_kcal_per_mol": 93.3}
{"bond": "C-H", "radicals_formed": "CS[CH]C(C=O)CC(C)=O + hydrogen atom ([H])", "bond_dissociation_enthalpy_kcal_per_mol": 93.6}
{"bond": "C-H", "radicals_formed": "[CH2]SCC(C=O)CC(C)=O + hydrogen atom ([H])", "bond_dissociation_enthalpy_kcal_per_mol": 94.7}
{"bond": "C-H", "radicals_formed": "[CH2]C(=O)CC(C=O)CSC + hydrogen atom ([H])", "bond_dissociation_enthalpy_kcal_per_mol": 98.2}

**CSCC(F)C=O**

{"bond": "C-S", "radicals_formed": "C[S] + [CH2]C(F)C=O", "bond_dissociation_enthalpy_kcal_per_mol": 73.0}
{"bond": "C-C", "radicals_formed": "[CH2]SC + O=C[CH]F", "bond_dissociation_enthalpy_kcal_per_mol": 73.4}
{"bond": "C-S", "radicals_formed": "methyl radical ([CH3]) + O=CC(F)C[S]", "bond_dissociation_enthalpy_kcal_per_mol": 74.3}
{"bond": "C-C", "radicals_formed": "CSC[CH]F + formyl radical ([CH]=O)", "bond_dissociation_enthalpy_kcal_per_mol": 80.3}
{"bond": "C-H", "radicals_formed": "CSC[C](F)C=O + hydrogen atom ([H])", "bond_dissociation_enthalpy_kcal_per_mol": 85.7}
{"bond": "C-H", "radicals_formed": "CSCC(F)[C]=O + hydrogen atom ([H])", "bond_dissociation_enthalpy_kcal_per_mol": 90.1}
{"bond": "C-H", "radicals_formed": "CS[CH]C(F)C=O + hydrogen atom ([H])", "bond_dissociation_enthalpy_kcal_per_mol": 93.1}
{"bond": "C-H", "radicals_formed": "[CH2]SCC(F)C=O + hydrogen atom ([H])", "bond_dissociation_enthalpy_kcal_per_mol": 94.6}
{"bond": "C-F", "radicals_formed": "CSC[CH]C=O + fluorine atom ([F])", "bond_dissociation_enthalpy_kcal_per_mol": 101.8}

**C[Si](C)(C)C(C=O)CC#N**

{"bond": "C-C", "radicals_formed": "C[Si](C)(C)[CH]C=O + [CH2]C#N", "bond_dissociation_enthalpy_kcal_per_mol": 74.7}
{"bond": "C-C", "radicals_formed": "C[Si](C)(C)[CH]CC#N + formyl radical ([CH]=O)", "bond_dissociation_enthalpy_kcal_per_mol": 82.7}
{"bond": "C-Si", "radicals_formed": "C[Si](C)C + N#CC[CH]C=O", "bond_dissociation_enthalpy_kcal_per_mol": 84.6}
{"bond": "C-H", "radicals_formed": "C[Si](C)(C)C([CH]C#N)C=O + hydrogen atom ([H])", "bond_dissociation_enthalpy_kcal_per_mol": 89.5}
{"bond": "C-H", "radicals_formed": "C[Si](C)(C)C([C]=O)CC#N + hydrogen atom ([H])", "bond_dissociation_enthalpy_kcal_per_mol": 89.6}
{"bond": "C-H", "radicals_formed": "C[Si](C)(C)[C](C=O)CC#N + hydrogen atom ([H])", "bond_dissociation_enthalpy_kcal_per_mol": 91.4}
{"bond": "C-Si", "radicals_formed": "methyl radical ([CH3]) + C[Si](C)C(C=O)CC#N", "bond_dissociation_enthalpy_kcal_per_mol": 92.9}
{"bond": "C-H", "radicals_formed": "[CH2][Si](C)(C)C(C=O)CC#N + hydrogen atom ([H])", "bond_dissociation_enthalpy_kcal_per_mol": 101.1}
{"bond": "C-C", "radicals_formed": "[CH2]C(C=O)[Si](C)(C)C + [C]#N", "bond_dissociation_enthalpy_kcal_per_mol": 118.0}

**C[Si](C)(C)C(C=O)CCCO**

{"bond": "C-Si", "radicals_formed": "C[Si](C)C + O=C[CH]CCCO", "bond_dissociation_enthalpy_kcal_per_mol": 81.3}
{"bond": "C-C", "radicals_formed": "C[Si](C)(C)[CH]C=O + [CH2]CCO", "bond_dissociation_enthalpy_kcal_per_mol": 83.7}
{"bond": "C-C", "radicals_formed": "C[Si](C)(C)[CH]CCCO + formyl radical ([CH]=O)", "bond_dissociation_enthalpy_kcal_per_mol": 85.8}
{"bond": "C-C", "radicals_formed": "[CH2]C(C=O)[Si](C)(C)C + [CH2]CO", "bond_dissociation_enthalpy_kcal_per_mol": 89.3}
{"bond": "C-C", "radicals_formed": "[CH2]CC(C=O)[Si](C)(C)C + [CH2]O", "bond_dissociation_enthalpy_kcal_per_mol": 89.4}
{"bond": "C-H", "radicals_formed": "C[Si](C)(C)C([C]=O)CCCO + hydrogen atom ([H])", "bond_dissociation_enthalpy_kcal_per_mol": 89.8}
{"bond": "C-H", "radicals_formed": "C[Si](C)(C)[C](C=O)CCCO + hydrogen atom ([H])", "bond_dissociation_enthalpy_kcal_per_mol": 91.4}
{"bond": "C-Si", "radicals_formed": "methyl radical ([CH3]) + C[Si](C)C(C=O)CCCO", "bond_dissociation_enthalpy_kcal_per_mol": 92.5}
{"bond": "C-H", "radicals_formed": "C[Si](C)(C)C(C=O)CC[CH]O + hydrogen atom ([H])", "bond_dissociation_enthalpy_kcal_per_mol": 94.9}
{"bond": "C-O", "radicals_formed": "[CH2]CCC(C=O)[Si](C)(C)C + hydroxyl radical ([OH])", "bond_dissociation_enthalpy_kcal_per_mol": 96.5}
{"bond": "C-H", "radicals_formed": "C[Si](C)(C)C([CH]CCO)C=O + hydrogen atom ([H])", "bond_dissociation_enthalpy_kcal_per_mol": 97.9}
{"bond": "C-H", "radicals_formed": "C[Si](C)(C)C(C=O)C[CH]CO + hydrogen atom ([H])", "bond_dissociation_enthalpy_kcal_per_mol": 99.5}
{"bond": "C-H", "radicals_formed": "[CH2][Si](C)(C)C(C=O)CCCO + hydrogen atom ([H])", "bond_dissociation_enthalpy_kcal_per_mol": 101.0}
{"bond": "O-H", "radicals_formed": "C[Si](C)(C)C(C=O)CCC[O] + hydrogen atom ([H])", "bond_dissociation_enthalpy_kcal_per_mol": 106.7}

**Cc1ccc(C(C)C=O)cc1**

{"bond": "C-C", "radicals_formed": "C[CH]c1ccc(C)cc1 + formyl radical ([CH]=O)", "bond_dissociation_enthalpy_kcal_per_mol": 70.7}
{"bond": "C-C", "radicals_formed": "Cc1ccc([CH]C=O)cc1 + methyl radical ([CH3])", "bond_dissociation_enthalpy_kcal_per_mol": 71.8}
{"bond": "C-H", "radicals_formed": "C[C](C=O)c1ccc(C)cc1 + hydrogen atom ([H])", "bond_dissociation_enthalpy_kcal_per_mol": 80.8}
{"bond": "C-H", "radicals_formed": "[CH2]c1ccc(C(C)C=O)cc1 + hydrogen atom ([H])", "bond_dissociation_enthalpy_kcal_per_mol": 89.5}
{"bond": "C-H", "radicals_formed": "Cc1ccc(C(C)[C]=O)cc1 + hydrogen atom ([H])", "bond_dissociation_enthalpy_kcal_per_mol": 90.0}
{"bond": "C-C", "radicals_formed": "Cc1cc[c]cc1 + C[CH]C=O", "bond_dissociation_enthalpy_kcal_per_mol": 92.2}
{"bond": "C-H", "radicals_formed": "[CH2]C(C=O)c1ccc(C)cc1 + hydrogen atom ([H])", "bond_dissociation_enthalpy_kcal_per_mol": 102.0}
{"bond": "C-C", "radicals_formed": "methyl radical ([CH3]) + CC(C=O)c1cc[c]cc1", "bond_dissociation_enthalpy_kcal_per_mol": 103.6}
{"bond": "C-H", "radicals_formed": "Cc1[c]cc(C(C)C=O)cc1 + hydrogen atom ([H])", "bond_dissociation_enthalpy_kcal_per_mol": 112.6}
{"bond": "C-H", "radicals_formed": "Cc1c[c]c(C(C)C=O)cc1 + hydrogen atom ([H])", "bond_dissociation_enthalpy_kcal_per_mol": 112.7}

**Cc1ccc(C(C=O)CC2CCC2)cc1**

{"bond": "C-C", "radicals_formed": "Cc1ccc([CH]C=O)cc1 + [CH2]C1CCC1", "bond_dissociation_enthalpy_kcal_per_mol": 71.3}
{"bond": "C-C", "radicals_formed": "Cc1ccc([CH]CC2CCC2)cc1 + formyl radical ([CH]=O)", "bond_dissociation_enthalpy_kcal_per_mol": 71.7}
{"bond": "C-H", "radicals_formed": "Cc1ccc([C](C=O)CC2CCC2)cc1 + hydrogen atom ([H])", "bond_dissociation_enthalpy_kcal_per_mol": 82.0}
{"bond": "C-H", "radicals_formed": "[CH2]c1ccc(C(C=O)CC2CCC2)cc1 + hydrogen atom ([H])", "bond_dissociation_enthalpy_kcal_per_mol": 89.5}
{"bond": "C-H", "radicals_formed": "Cc1ccc(C([C]=O)CC2CCC2)cc1 + hydrogen atom ([H])", "bond_dissociation_enthalpy_kcal_per_mol": 89.8}
{"bond": "C-C", "radicals_formed": "[CH2]C(C=O)c1ccc(C)cc1 + [CH]1CCC1", "bond_dissociation_enthalpy_kcal_per_mol": 91.5}
{"bond": "C-C", "radicals_formed": "Cc1cc[c]cc1 + O=C[CH]CC1CCC1", "bond_dissociation_enthalpy_kcal_per_mol": 93.2}
{"bond": "C-H", "radicals_formed": "Cc1ccc(C(C=O)C[C]2CCC2)cc1 + hydrogen atom ([H])", "bond_dissociation_enthalpy_kcal_per_mol": 98.7}
{"bond": "C-H", "radicals_formed": "Cc1ccc(C([CH]C2CCC2)C=O)cc1 + hydrogen atom ([H])", "bond_dissociation_enthalpy_kcal_per_mol": 98.9}
{"bond": "C-H", "radicals_formed": "Cc1ccc(C(C=O)CC2C[CH]C2)cc1 + hydrogen atom ([H])", "bond_dissociation_enthalpy_kcal_per_mol": 100.1}
{"bond": "C-H", "radicals_formed": "Cc1ccc(C(C=O)CC2[CH]CC2)cc1 + hydrogen atom ([H])", "bond_dissociation_enthalpy_kcal_per_mol": 100.7}
{"bond": "C-C", "radicals_formed": "methyl radical ([CH3]) + O=CC(CC1CCC1)c1cc[c]cc1", "bond_dissociation_enthalpy_kcal_per_mol": 103.5}
{"bond": "C-H", "radicals_formed": "Cc1[c]cc(C(C=O)CC2CCC2)cc1 + hydrogen atom ([H])", "bond_dissociation_enthalpy_kcal_per_mol": 112.5}
{"bond": "C-H", "radicals_formed": "Cc1c[c]c(C(C=O)CC2CCC2)cc1 + hydrogen atom ([H])", "bond_dissociation_enthalpy_kcal_per_mol": 112.6}

**N#CC(C=O)CF**

{"bond": "C-C", "radicals_formed": "N#C[CH]CF + formyl radical ([CH]=O)", "bond_dissociation_enthalpy_kcal_per_mol": 72.4}
{"bond": "C-C", "radicals_formed": "N#C[CH]C=O + [CH2]F", "bond_dissociation_enthalpy_kcal_per_mol": 76.6}
{"bond": "C-H", "radicals_formed": "N#C[C](C=O)CF + hydrogen atom ([H])", "bond_dissociation_enthalpy_kcal_per_mol": 86.0}
{"bond": "C-H", "radicals_formed": "N#CC([C]=O)CF + hydrogen atom ([H])", "bond_dissociation_enthalpy_kcal_per_mol": 91.6}
{"bond": "C-H", "radicals_formed": "N#CC([CH]F)C=O + hydrogen atom ([H])", "bond_dissociation_enthalpy_kcal_per_mol": 101.0}
{"bond": "C-C", "radicals_formed": "[C]#N + O=C[CH]CF", "bond_dissociation_enthalpy_kcal_per_mol": 106.6}
{"bond": "C-F", "radicals_formed": "[CH2]C(C#N)C=O + fluorine atom ([F])", "bond_dissociation_enthalpy_kcal_per_mol": 111.2}